Conformers (computed, gas phase, atoms numbered as in the SMILES, hydrogens last, machine-learned potential, ±0.1 kcal/mol)

C[C@@]1(NS(=O)(=O)c2ncn[nH]2)C[C@@H](F)c2nc(C(F)(F)F)ccc21:

conformer	shape	relative energy (kcal/mol)
1	C1-C2-N3-S4 -170°; C2-N3-S4-O5 -171°; N3-S4-C7-N8 59°; N16-C17-C18-F19 60°	0.00
2	C1-C2-N3-S4 -170°; C2-N3-S4-O5 -167°; N3-S4-C7-N8 59°; N16-C17-C18-F19 -62°	0.47
3	C1-C2-N3-S4 -83°; C2-N3-S4-O5 172°; N3-S4-C7-N8 -36°; N16-C17-C18-F19 180°	1.19
4	C1-C2-N3-S4 51°; C2-N3-S4-O5 -53°; N3-S4-C7-N8 57°; N16-C17-C18-F19 59°	2.68

CC1(Nc2cc3[nH]cnc3c3cc(C(C)(C)C)ccc23)CC1:

conformer	shape	relative energy (kcal/mol)
1	C1-C2-N3-C4 69°; C2-N3-C4-C5 15°; C12-C13-C14-C15 0°	0.00
2	C1-C2-N3-C4 68°; C2-N3-C4-C5 16°; C12-C13-C14-C15 180°	0.56
3	C1-C2-N3-C4 -84°; C2-N3-C4-C5 6°; C12-C13-C14-C15 -177°	1.59

C[C@@]1(Nc2ccc(OCNN)nc2O)CCNC[C@H](C(N)=O)C1:

conformer	shape	relative energy (kcal/mol)
1	C1-C2-N3-C4 63°; C2-N3-C4-C5 -84°; C6-C7-O8-C9 179°; C7-O8-C9-N10 74°; O8-C9-N10-N11 61°	0.00
2	C1-C2-N3-C4 44°; C2-N3-C4-C5 30°; C6-C7-O8-C9 178°; C7-O8-C9-N10 -174°; O8-C9-N10-N11 58°	1.88
3	C1-C2-N3-C4 -44°; C2-N3-C4-C5 -30°; C6-C7-O8-C9 179°; C7-O8-C9-N10 -176°; O8-C9-N10-N11 58°	2.40
4	C1-C2-N3-C4 45°; C2-N3-C4-C5 27°; C6-C7-O8-C9 -2°; C7-O8-C9-N10 -175°; O8-C9-N10-N11 65°	4.31
5	C1-C2-N3-C4 -178°; C2-N3-C4-C5 -84°; C6-C7-O8-C9 -174°; C7-O8-C9-N10 -78°; O8-C9-N10-N11 -174°	5.07

C[C@@]1(O)[C@@H](C(=O)N[C@@H]2CCSCN2)C[C@@]1(N)Cl:

conformer	shape	relative energy (kcal/mol)
1	C1-C2-O3-H21 174°; C2-C4-C5-O6 -66°; C4-C5-N7-C8 -170°; C5-N7-C8-C9 -74°; C14-C15-N16-H34 -172°; N7 on C8 equatorial	0.00
2	C1-C2-O3-H21 59°; C2-C4-C5-O6 -53°; C4-C5-N7-C8 -173°; C5-N7-C8-C9 -72°; C14-C15-N16-H34 -156°; N7 on C8 equatorial	0.06
3	C1-C2-O3-H21 -174°; C2-C4-C5-O6 100°; C4-C5-N7-C8 -178°; C5-N7-C8-C9 -71°; C14-C15-N16-H34 -180°	0.07
4	C1-C2-O3-H21 -25°; C2-C4-C5-O6 76°; C4-C5-N7-C8 -3°; C5-N7-C8-C9 -159°; C14-C15-N16-H34 78°; N7 on C8 equatorial; hydrogen bond N13-H···O3 2.13 Å	1.45

C[C@@]1(O)C[C@@H]2[C@@H]3NCS[C@H]3[C@]2(F)CC[C@]1(C=O)[C@@H](N)C(=O)O:

conformer	shape	relative energy (kcal/mol)
1	C1-C2-O3-H26 -64°; C14-C15-C16-O17 -177°; C14-C15-C18-N19 -81°; C15-C18-N19-H41 153°; C15-C18-C20-O21 -132°; hydrogen bond O3-H···O17 2.14 Å	0.00
2	C1-C2-O3-H26 170°; C14-C15-C16-O17 8°; C14-C15-C18-N19 -92°; C15-C18-N19-H41 80°; C15-C18-C20-O21 -108°; hydrogen bond O3-H···N19 2.10 Å	1.01
3	C1-C2-O3-H26 -60°; C14-C15-C16-O17 -175°; C14-C15-C18-N19 -71°; C15-C18-N19-H41 151°; C15-C18-C20-O21 -134°	1.05
4	C1-C2-O3-H26 152°; C14-C15-C16-O17 -29°; C14-C15-C18-N19 47°; C15-C18-N19-H41 59°; C15-C18-C20-O21 110°; hydrogen bond O3-H···O21 2.20 Å	1.90
5	C1-C2-O3-H26 -58°; C14-C15-C16-O17 132°; C14-C15-C18-N19 55°; C15-C18-N19-H41 82°; C15-C18-C20-O21 121°; hydrogen bond O3-H···O17 2.04 Å	2.87

C[C@@]1(O)C[C@@H]2[C@H]3NCS[C@H]3[C@]2(F)CC[C@]1(C=O)[C@H](N)C(=O)O:

conformer	shape	relative energy (kcal/mol)
1	C1-C2-O3-H26 -64°; C14-C15-C16-O17 176°; C14-C15-C18-N19 45°; C15-C18-N19-H41 157°; C15-C18-C20-O21 103°; hydrogen bond O3-H···O17 2.07 Å; hydrogen bond O22-H···O3 1.79 Å	0.00
2	C1-C2-O3-H26 164°; C14-C15-C16-O17 -17°; C14-C15-C18-N19 41°; C15-C18-N19-H41 147°; C15-C18-C20-O21 -78°; hydrogen bond O3-H···O21 2.00 Å; hydrogen bond O22-H···N19 1.90 Å	2.29
3	C1-C2-O3-H26 -59°; C14-C15-C16-O17 -171°; C14-C15-C18-N19 -170°; C15-C18-N19-H41 -177°; C15-C18-C20-O21 11°; hydrogen bond O3-H···N19 1.95 Å; hydrogen bond N19-H···O17 2.14 Å	3.69
4	C1-C2-O3-H26 164°; C14-C15-C16-O17 -43°; C14-C15-C18-N19 -65°; C15-C18-N19-H41 -161°; C15-C18-C20-O21 144°; hydrogen bond O3-H···N19 2.25 Å	4.23
5	C1-C2-O3-H26 -48°; C14-C15-C16-O17 87°; C14-C15-C18-N19 -67°; C15-C18-N19-H41 164°; C15-C18-C20-O21 -17°; hydrogen bond O3-H···O21 2.28 Å	4.88